## Conformers of C=C(C)C[C@@H](Br)Oc1ccccc1 (calculated, isolated molecules, atoms numbered as in the SMILES, hydrogens last, ±0.4 kJ/mol)

conformer: shape | relative energy (kJ/mol)
- 1: C1-C2-C4-C5 -92°; C2-C4-C5-Br6 172°; C4-C5-O7-C8 162°; C5-O7-C8-C9 4° | 0.0
- 2: C1-C2-C4-C5 125°; C2-C4-C5-Br6 179°; C4-C5-O7-C8 161°; C5-O7-C8-C9 -171° | 0.4
- 3: C1-C2-C4-C5 0°; C2-C4-C5-Br6 169°; C4-C5-O7-C8 159°; C5-O7-C8-C9 -167° | 1.8
- 4: C1-C2-C4-C5 102°; C2-C4-C5-Br6 169°; C4-C5-O7-C8 159°; C5-O7-C8-C9 -73° | 5.7
- 5: C1-C2-C4-C5 4°; C2-C4-C5-Br6 72°; C4-C5-O7-C8 164°; C5-O7-C8-C9 3° | 5.8